**Conformers, calculated (isolated molecules, atoms numbered as in the SMILES, hydrogens last, ±0.1 kcal/mol)**

COc1cc2cc(CO[C@H]3COCN3)ccc2nn1:

conformer	shape	energy above the lowest (kcal/mol)
1	C1-O2-C3-C4 180°; C6-C7-C8-O9 128°; C7-C8-O9-C10 -67°; C8-O9-C10-C11 179°	0.00
2	C1-O2-C3-C4 -180°; C6-C7-C8-O9 -20°; C7-C8-O9-C10 -77°; C8-O9-C10-C11 177°	0.54
3	C1-O2-C3-C4 179°; C6-C7-C8-O9 -132°; C7-C8-O9-C10 -176°; C8-O9-C10-C11 171°	4.01
4	C1-O2-C3-C4 -180°; C6-C7-C8-O9 -123°; C7-C8-O9-C10 -175°; C8-O9-C10-C11 172°	4.03
5	C1-O2-C3-C4 179°; C6-C7-C8-O9 -127°; C7-C8-O9-C10 86°; C8-O9-C10-C11 172°	4.18

COc1cc2cc(F)ccc2nc1P(C)C:

conformer	shape	energy above the lowest (kcal/mol)
1	C1-O2-C3-C4 3°; N12-C13-P14-C15 113°	0.00
2	C1-O2-C3-C4 0°; N12-C13-P14-C15 -50°	2.42
3	C1-O2-C3-C4 -81°; N12-C13-P14-C15 -10°	2.67
4	C1-O2-C3-C4 0°; N12-C13-P14-C15 -127°	3.96

COc1cc2cc(N)nc(N)c2[nH]1:

conformer	shape	energy above the lowest (kcal/mol)
1	C1-O2-C3-C4 -1°; C6-C7-N8-H19 33°; N9-C10-N11-H21 -140°	0.00
2	C1-O2-C3-C4 -177°; C6-C7-N8-H19 161°; N9-C10-N11-H21 -137°	3.87

COc1cc2ccc(N)c(C(F)F)c2c(OC(F)(F)F)c1F:

conformer	shape	energy above the lowest (kcal/mol)
1	C1-O2-C3-C4 -1°; C7-C8-N9-H29 -23°; C8-C10-C11-F12 56°; C14-C15-O16-C17 -93°; C15-O16-C17-F18 -59°	0.00
2	C1-O2-C3-C4 -115°; C7-C8-N9-H29 -21°; C8-C10-C11-F12 56°; C14-C15-O16-C17 -93°; C15-O16-C17-F18 -62°	2.11
3	C1-O2-C3-C4 0°; C7-C8-N9-H29 23°; C8-C10-C11-F12 101°; C14-C15-O16-C17 -98°; C15-O16-C17-F18 -63°	2.35
4	C1-O2-C3-C4 112°; C7-C8-N9-H29 163°; C8-C10-C11-F12 -66°; C14-C15-O16-C17 -113°; C15-O16-C17-F18 7°	3.45
5	C1-O2-C3-C4 0°; C7-C8-N9-H29 11°; C8-C10-C11-F12 -137°; C14-C15-O16-C17 -134°; C15-O16-C17-F18 145°	4.41

COc1cc2ccc([Si](C)(C)C)cc2cn1:

conformer	shape	energy above the lowest (kcal/mol)
1	C1-O2-C3-C4 180°; C7-C8-Si9-C10 -179°	0.00
2	C1-O2-C3-C4 -180°; C7-C8-Si9-C10 0°	0.54
3	C1-O2-C3-C4 1°; C7-C8-Si9-C10 -57°	2.34

COc1cc2cccc(/C=N/O)c2c(S(N)(=O)=O)c1C(=O)O:

conformer	shape	energy above the lowest (kcal/mol)
1	C1-O2-C3-C4 -1°; C8-C9-C10-N11 -119°; C10-N11-O12-H31 -167°; C13-C14-S15-N16 -107°; C14-S15-N16-H32 71°; hydrogen bond N16-H···N11 2.24 Å; hydrogen bond N16-H···O21 2.18 Å	0.00
2	C1-O2-C3-C4 5°; C8-C9-C10-N11 -120°; C10-N11-O12-H31 -168°; C13-C14-S15-N16 -109°; C14-S15-N16-H32 -57°; hydrogen bond N16-H···O21 2.06 Å; hydrogen bond N16-H···N11 2.29 Å; hydrogen bond N16-H···O12 2.23 Å	2.46
3	C1-O2-C3-C4 1°; C8-C9-C10-N11 58°; C10-N11-O12-H31 -180°; C13-C14-S15-N16 47°; C14-S15-N16-H32 -100°; hydrogen bond N16-H···N11 2.23 Å	4.67
4	C1-O2-C3-C4 -1°; C8-C9-C10-N11 137°; C10-N11-O12-H31 -175°; C13-C14-S15-N16 -106°; C14-S15-N16-H32 148°; hydrogen bond N16-H···O21 2.01 Å	5.12
5	C1-O2-C3-C4 0°; C8-C9-C10-N11 -31°; C10-N11-O12-H31 177°; C13-C14-S15-N16 -153°; C14-S15-N16-H32 112°	6.15